**Heats of reaction, calculated (isolated molecules, 298.15 K, machine-learned potential, ±0.6 kcal/mol)**

| reaction | type | heat of reaction (kcal/mol) | ΔG (kcal/mol) |
| --- | --- | --- | --- |
| CC(C)BCC1CCC1 + [H][H] (hydrogen) -> CCC(C)CBC(C)C | opening of the four-membered ring with hydrogen | -35.4 | -28.0 |
| CC(C)BCC1CCC1 + C (methane) -> CBC(C)C + CC1CCC1 (methylcyclobutane) | exchange of groups with methane | 1.0 | -1.6 |
| CC(C)CBS + ClCl (chlorine) -> CC(CCl)CBS + Cl (hydrogen chloride) | chlorination of a saturated carbon | -29.0 | -28.6 |
| CC(C)CBS + ClCl (chlorine) -> CC(C)C(Cl)BS + Cl (hydrogen chloride) | chlorination of a saturated carbon | -29.4 | -28.5 |
| CCBCN + ClCl (chlorine) -> CC(Cl)BCN + Cl (hydrogen chloride) | chlorination of a saturated carbon | -29.9 | -28.9 |
| CCBCN + ClCl (chlorine) -> NCBCCCl + Cl (hydrogen chloride) | chlorination of a saturated carbon | -29.5 | -28.8 |
| CCCBNC(C)=O + ClCl (chlorine) -> CCC(Cl)BNC(C)=O + Cl (hydrogen chloride) | chlorination of a saturated carbon | -29.7 | -29.2 |
| CCCBNC(C)=O + ClCl (chlorine) -> CC(=O)NBCC(C)Cl + Cl (hydrogen chloride) | chlorination of a saturated carbon | -32.9 | -32.0 |
| CN(C)BCB(O)O + ClCl (chlorine) -> CN(BCB(O)O)CCl + Cl (hydrogen chloride) | chlorination of a saturated carbon | -31.2 | -30.4 |
| CN(C)BCB(O)O + ClCl (chlorine) -> CN(C)BC(Cl)B(O)O + Cl (hydrogen chloride) | chlorination of a saturated carbon | -28.4 | -27.6 |
| CN(C)BC[N+](=O)[O-] + 3 [H][H] (hydrogen) -> CN(C)BCN + 2 O (water) | reduction of the nitro group with hydrogen | -98.4 | -95.0 |
| CN(C)BC[N+](=O)[O-] + ClCl (chlorine) -> CN(C)BC(Cl)[N+](=O)[O-] + Cl (hydrogen chloride) | chlorination of a saturated carbon | -24.2 | -23.6 |